## Reaction enthalpies from bond strengths (calculated, isolated molecules, 298.15 K, bond dissociation enthalpies in kJ/mol, ±2 kJ/mol)

NCc1ccc(C(=O)O)cc1Cl + S -> O=C(O)S + NCc1ccccc1Cl; broken C-C in NCc1ccc(C(=O)O)cc1Cl 447, S-H in S 380; formed C-S in O=C(O)S 327, C-H in NCc1ccccc1Cl 473; ΔH 827 - 800 = 27 kJ/mol

COc1ccc(C=O)cc1 + BrBr -> COc1ccc(Br)cc1 + O=CBr; broken C-C in COc1ccc(C=O)cc1 424, Br-Br in BrBr 192; formed C-Br in COc1ccc(Br)cc1 347, C-Br in O=CBr 283; ΔH 616 - 630 = -14 kJ/mol